## Reaction energies, calculated (gas phase, 298.15 K, from a machine-learned potential, ±0.8 kcal/mol)

reaction,type,heat of reaction (kcal/mol)
C#CN(C)C1CCCCCC1Oc1ccnnc1CCO + ClCl → C#CN(C)C1CCCCCC1Oc1cc(Cl)nnc1CCO + Cl,chlorination of the aromatic ring,-27.9
C#CN(C)C1CCCCCC1Oc1ccnnc1CCO + ClCl → C#CN(C)C1CC(Cl)CCCC1Oc1ccnnc1CCO + Cl,chlorination of a saturated carbon,-29.9
C#CN(C)C1CCCCCC1Oc1ccnnc1CCO + ClCl → C#CN(CCl)C1CCCCCC1Oc1ccnnc1CCO + Cl,chlorination of a saturated carbon,-31.4
C#CN(C)C1CCCCCC1Oc1ccnnc1CCO + O[N+](=O)[O-] → C#CN(C)C1CCCCCC1Oc1cc([N+](=O)[O-])nnc1CCO + O,nitration of the aromatic ring with nitric acid,-27.9
C#CN(N)C1SCOC(C(=O)OC)C1F + O → C#CN(N)C1SCOC(C(=O)O)C1F + CO,hydrolysis of the C(=O)-O bond,7.3
C#CN(N)C1SCOC(C(=O)OC)C1F + C → C#CN(N)C1SCOC(C)C1F + COC=O,exchange of groups with methane,3.3
C#CN(N)C1SCOC(C(=O)OC)C1F + ClCl → C#CN(N)C1(Cl)SCOC(C(=O)OC)C1F + Cl,chlorination of a saturated carbon,-30.1
C#CN(N)C1SCOC(C(=O)OC)C1F + ClCl → C#CN(N)C1SCOC(Cl)(C(=O)OC)C1F + Cl,chlorination of a saturated carbon,-27.3
C#CN(Nc1nnsn1)C(C)=O + ClCl → C#CN(Nc1nnsn1)C(=O)CCl + Cl,chlorination of a saturated carbon,-21.7
C#CN(Nc1nnsn1)C(C)=O + O → C#CNNc1nnsn1 + CC(=O)O,hydrolysis of the C(=O)-N bond,1.9
C#CN(Nc1nnsn1)C(C)=O + C → C#CN(C=O)Nc1nnsn1 + CC,exchange of groups with methane,10.4
C#CN(Nc1nnsn1)C(C)=O + [H][H] → C=CN(Nc1nnsn1)C(C)=O,hydrogenation of the C#C bond to C=C,-51.3
C#CN(c1ccc2c(c1)CCCC2)S(=O)(=O)c1n[nH]c(NO)n1 + O[N+](=O)[O-] → C#CN(c1ccc2c(c1[N+](=O)[O-])CCCC2)S(=O)(=O)c1n[nH]c(NO)n1 + O,nitration of the aromatic ring with nitric acid,-22.8
C#CN(c1ccc2c(c1)CCCC2)S(=O)(=O)c1n[nH]c(NO)n1 + ClCl → C#CN(c1cc(Cl)c2c(c1)CCCC2)S(=O)(=O)c1n[nH]c(NO)n1 + Cl,chlorination of the aromatic ring,-30.0
C#CN(c1ccc2c(c1)CCCC2)S(=O)(=O)c1n[nH]c(NO)n1 + ClCl → C#CN(c1ccc2c(c1Cl)CCCC2)S(=O)(=O)c1n[nH]c(NO)n1 + Cl,chlorination of the aromatic ring,-27.1
C#CN(c1ccc2c(c1)CCCC2)S(=O)(=O)c1n[nH]c(NO)n1 + O[N+](=O)[O-] → C#CN(c1cc2c(c([N+](=O)[O-])c1)CCCC2)S(=O)(=O)c1n[nH]c(NO)n1 + O,nitration of the aromatic ring with nitric acid,-28.6
C#CN(c1ccns1)[Si](C)(C)C + [H][H] → C=CN(c1ccns1)[Si](C)(C)C,hydrogenation of the C#C bond to C=C,-44.2
C#CN(c1ccns1)[Si](C)(C)C + ClCl → C#CN(c1sncc1Cl)[Si](C)(C)C + Cl,chlorination of the aromatic ring,-25.1
C#CN(c1ccns1)[Si](C)(C)C + O[N+](=O)[O-] → C#CN(c1sncc1[N+](=O)[O-])[Si](C)(C)C + O,nitration of the aromatic ring with nitric acid,-25.4
C#CN(c1ccns1)[Si](C)(C)C + ClCl → C#CN(c1ccns1)[Si](C)(C)CCl + Cl,chlorination of a saturated carbon,-24.6
C#CN1C(C)C(C)NC1(C)N(C)C + ClCl → C#CN1C(C)C(C)NC1(C)N(C)CCl + Cl,chlorination of a saturated carbon,-30.4
C#CN1C(C)C(C)NC1(C)N(C)C + ClCl → C#CN1C(C)C(CCl)NC1(C)N(C)C + Cl,chlorination of a saturated carbon,-28.1
C#CN1C(C)C(C)NC1(C)N(C)C + [H][H] → C=CN1C(C)C(C)NC1(C)N(C)C,hydrogenation of the C#C bond to C=C,-43.8